**Calculated geometry and vibrations of O=C(Cl)CCc1ccccc1, C9H9ClO (gas phase, Å, at the energy minimum)**

Frequencies (harmonic, cm-1): 20, 47, 66, 90, 181, 233, 337, 359, 410, 449, 502, 514, 566, 629, 710, 740, 767, 770, 858, 859, 928, 988, 988, 1007, 1008, 1020, 1050, 1074, 1103, 1168, 1178, 1199, 1235, 1303, 1304, 1337, 1365, 1393, 1455, 1489, 1499, 1534, 1634, 1656, 1849, 3054, 3064, 3092, 3116, 3168, 3169, 3187, 3197, 3208
Zero-point energy: 413.5 kJ/mol
Entropy at 298.15 K (vibrations below 60 cm^-1 counted as 60): 428.1 J/(mol K)
Rotational constants (GHz): 2.615, 0.361, 0.357

20
O=C(Cl)CCc1ccccc1
C -0.8196 1.6367 0.8734
C -0.3012 -0.7199 -1.3995
O -2.6922 1.8847 2.3738
H 3.0550 -1.9261 0.0663
H 2.5896 -2.2142 -2.3477
H 0.4304 -1.4420 -3.2810
C -0.0489 -0.5510 -0.0387
H -0.9860 -0.2611 1.8640
C 2.1184 -1.5832 -0.3501
C 1.1712 -0.9878 0.4753
C -1.8048 2.3557 1.7476
H 0.1807 1.8794 1.2361
C -1.0541 0.1298 0.8490
H 1.3764 -0.8702 1.5321
C 1.8565 -1.7468 -1.7058
C 0.6435 -1.3134 -2.2292
H -0.8884 2.0690 -0.1264
H -1.2474 -0.3905 -1.8103
Cl -1.5130 4.1229 1.7725
H -2.0660 -0.0719 0.4986